Interaction energies, computed (isolated molecules, molecules kept rigid in the shapes that they have in contact, zero with the same shapes far apart, machine-learned potential, ±0.1 kcal/mol):

N/C=C/CCl and Nc1ccccc1 (aniline), Cl···H:

| distance (Å) | energy (kcal/mol) |
| --- | --- |
| 2.33 | -6.4 |
| 2.53 | -7.8 |
| 2.73 | -8.1 |
| 2.93 | -7.9 |
| 3.13 | -7.4 |
| 3.43 | -6.4 |
| 3.73 | -5.4 |
| 4.23 | -4.0 |
| 4.73 | -2.9 |
| 5.73 | -1.5 |
| 6.73 | -0.7 |
| 8.73 | -0.2 |

CC(=S)[C@@H]1CO1 and C=C (ethylene), S···C:

| distance (Å) | energy (kcal/mol) |
| --- | --- |
| 3.49 | -2.0 |
| 3.69 | -2.8 |
| 3.89 | -3.0 |
| 4.09 | -2.9 |
| 4.29 | -2.6 |
| 4.59 | -2.2 |
| 4.89 | -1.7 |
| 5.39 | -1.1 |
| 5.89 | -0.7 |
| 6.89 | -0.3 |
| 7.89 | -0.1 |
| 9.89 | 0.0 |

C=CC(=C)CN and CS (methanethiol), N···S:

| distance (Å) | energy (kcal/mol) |
| --- | --- |
| 2.96 | -2.7 |
| 3.16 | -4.1 |
| 3.36 | -4.5 |
| 3.56 | -4.3 |
| 3.76 | -3.8 |
| 4.06 | -3.0 |
| 4.36 | -2.3 |
| 4.86 | -1.4 |
| 5.36 | -0.9 |
| 6.36 | -0.4 |
| 7.36 | -0.2 |
| 9.36 | -0.1 |

CCCC(=O)Br and CCl (chloromethane), Br···Cl:

| distance (Å) | energy (kcal/mol) |
| --- | --- |
| 3.69 | -3.4 |
| 3.89 | -4.5 |
| 4.09 | -4.7 |
| 4.29 | -4.5 |
| 4.49 | -4.2 |
| 4.79 | -3.5 |
| 5.09 | -2.8 |
| 5.59 | -1.9 |
| 6.09 | -1.3 |
| 7.09 | -0.6 |
| 8.09 | -0.4 |
| 10.09 | -0.1 |